Geometry, computed (isolated molecules, Å, at the energy minimum)

CN(C)C(C)(C)CS, C6H15NS:

Rotational constants (GHz): 2.152, 1.259, 1.126

23
C6H15NS
H -1.559 1.699 -0.683
H -1.068 1.273 1.506
S 2.883 0.482 -0.290
C -0.603 1.452 -1.165
N -0.159 0.092 -0.904
H 1.824 0.451 1.818
H -0.765 -1.858 -1.409
H -2.100 -0.817 -0.874
C -0.848 0.206 1.512
H 2.127 0.372 -1.391
H 1.111 -1.760 1.630
C -1.147 -0.841 -1.421
C 0.243 -0.156 0.496
H -1.355 -0.578 -2.457
H 1.290 -1.954 -0.115
C 1.470 0.712 0.822
H -0.732 1.573 -2.239
H -0.272 -2.261 0.667
H -1.770 -0.336 1.302
H -0.526 -0.064 2.517
H 1.198 1.766 0.846
C 0.612 -1.627 0.671
H 0.144 2.172 -0.841

CP(C)[C@@H]1CC[C@@H](C(F)(F)F)C[C@@H](CN)C1, C11H21F3NP:

Rotational constants (GHz): 0.746, 0.259, 0.209

37
C11H21F3NP
H 1.931 -0.323 0.353
F -0.987 -3.500 2.427
H 0.034 1.770 1.420
H -0.263 -0.903 2.379
H -1.546 1.258 -0.484
C -1.820 -0.705 -2.004
C -0.998 0.486 0.056
H -0.896 3.194 -1.398
H 0.194 -0.638 -1.344
C 0.046 -3.600 1.577
H -2.375 0.530 -3.542
H 1.930 0.517 1.880
C 0.630 -1.191 1.821
F -0.227 -4.619 0.750
F 1.112 -3.970 2.301
P 1.150 2.082 -0.703
C -0.013 3.496 -0.837
H -0.774 0.526 -3.255
C 2.448 2.879 0.327
H -2.826 -0.712 -1.574
H -1.639 0.177 0.886
H -1.812 -2.040 0.463
H 0.475 4.301 -1.386
H -1.711 -1.626 -2.587
H 2.909 3.684 -0.245
C 0.293 -2.309 0.827
C -0.882 -2.036 -0.113
H 2.036 3.293 1.250
C -0.794 -0.715 -0.875
C 0.298 1.082 0.609
H -0.947 -2.861 -0.824
H -0.315 3.870 0.143
H 1.334 -1.595 2.549
H 3.227 2.160 0.576
N -1.682 0.508 -2.806
H 1.186 -2.501 0.225
C 1.275 0.030 1.157

CP(C)[C@@H]1CC[C@@H](C(F)(F)F)C[C@H](CN)C1, C11H21F3NP:

Rotational constants (GHz): 0.640, 0.265, 0.202

37
C11H21F3NP
H -2.177 2.002 1.236
F 0.928 4.162 1.776
C -0.338 -2.767 -2.376
H -2.966 -2.295 -1.193
H -2.678 0.246 -0.237
H -1.653 1.365 -1.107
H -1.267 0.636 1.837
C 1.295 -0.006 0.795
C -1.657 0.623 -0.301
H 1.332 1.426 2.389
H -0.912 -1.370 0.005
C -0.186 3.415 1.796
N 2.821 -1.931 0.690
H 3.785 -2.225 0.616
H 0.032 2.574 -0.087
H 0.742 -2.657 -2.451
H 2.077 1.992 0.910
C -1.337 1.345 1.010
P -1.163 -1.123 -2.393
H -0.575 -3.331 -1.472
H 0.699 -0.639 1.461
C -0.058 2.185 0.930
F -0.426 3.108 3.080
F -1.189 4.209 1.394
H 1.321 -1.020 -1.071
H -0.677 -3.332 -3.244
C 0.760 -0.197 -0.628
H 3.151 -0.168 1.868
H 0.966 0.691 -1.235
H 2.429 -2.421 1.484
C 2.739 -0.488 0.903
C 1.224 1.435 1.302
H -3.576 -0.870 -2.063
C -2.884 -1.709 -2.111
C -0.733 -0.534 -0.685
H -3.180 -2.334 -2.953
H 3.331 0.002 0.126

CP(C)[C@@H]1CC[C@H](C(F)(F)F)C[C@@H](CN)C1, C11H21F3NP:

Rotational constants (GHz): 0.722, 0.270, 0.221

37
C11H21F3NP
C -1.172 -0.749 -1.706
H 0.371 -0.065 -3.006
C 1.319 0.382 -0.293
H 0.918 3.693 -0.238
H -1.002 2.754 -1.342
H -0.959 1.065 -2.858
H -0.296 3.690 0.836
H 0.365 1.230 3.204
H -0.340 0.122 1.066
C 1.416 0.997 3.020
F -1.542 -1.741 -3.823
H 1.979 -0.283 -0.857
C -0.322 0.383 -2.292
C 0.543 -0.440 0.746
H -0.833 -2.860 -1.364
C 0.102 -1.825 0.250
C -0.305 -1.917 -1.221
H -1.795 -0.378 -0.888
C 0.458 -1.589 3.339
C -0.445 2.210 -0.570
F -2.963 -2.188 -2.265
H 0.863 -1.586 4.351
F -2.954 -0.244 -3.182
H -0.731 -2.164 0.867
H 0.582 -1.964 -1.853
H -1.186 1.693 0.040
H 1.827 1.768 2.372
H -0.535 -1.136 3.360
C -2.156 -1.230 -2.746
H 1.177 1.802 -1.859
H 1.970 1.087 0.226
H 0.374 -2.625 3.018
N 0.323 3.086 0.312
H 0.914 -2.542 0.411
H 1.954 1.014 3.967
P 1.611 -0.658 2.248
C 0.468 1.206 -1.272

COC(=O)/C=C\[C@@H](C=O)C(=O)O, C7H8O5:

Rotational constants (GHz): 1.684, 0.542, 0.448

20
C7H8O5
H -0.958 -1.483 -0.451
O 0.509 -1.326 0.472
O -2.130 3.093 0.203
C -2.265 -0.193 -0.926
H -0.379 2.201 -1.259
H -3.417 1.628 0.698
H -1.250 0.264 0.901
H 2.722 -2.642 0.504
C 1.304 -0.482 0.093
H 4.097 -1.677 1.113
O 2.609 -0.577 0.319
C 0.971 0.741 -0.655
O -3.257 0.140 -1.514
H 2.566 -1.752 2.030
C -1.496 0.786 -0.028
C 3.019 -1.747 1.043
H 1.796 1.228 -1.152
O -1.760 -1.419 -1.008
C -0.251 1.283 -0.701
C -2.432 1.933 0.316

C=C[C@@H](O/C=C/C(N)=O)S(C)(=O)=O, C7H11NO4S:

Rotational constants (GHz): 1.170, 0.410, 0.343

24
C7H11NO4S
H -0.795 3.079 1.139
C -0.627 2.214 1.773
C 0.745 -1.845 -0.108
H 1.587 -4.992 0.436
H 2.384 -0.598 -0.511
O -1.105 -0.340 1.851
H -0.299 -1.953 0.139
H -2.095 1.961 -1.549
O 2.808 -3.007 -0.395
C -0.661 0.648 -0.559
H 0.920 2.456 -1.881
C -0.141 2.610 -2.006
C 1.629 -3.036 -0.090
N 1.003 -4.190 0.280
H -1.086 2.355 2.749
H -1.092 -0.281 -0.947
C 1.318 -0.666 -0.350
S -1.443 0.817 1.075
H 0.430 1.989 1.874
O -2.819 1.142 0.835
C -1.032 1.810 -1.426
O 0.733 0.558 -0.429
H 0.106 -4.162 0.726
H -0.469 3.431 -2.627